**Deprotonation enthalpy by substituent (calculated, isolated molecules, 298.15 K, ±0.5 kcal/mol)**

substituent: molecule; product; deprotonation enthalpy (kcal/mol)
- formyl: CC(C)COC(=O)C(N)C=O; CC(C)COC(=O)[C-](N)C=O; 338.6
- carboxy: CC(C)COC(=O)C(N)C(=O)O; CC(C)COC(=O)[C-](N)C(=O)O; 342.7
- methylsulfonyl: CC(C)COC(=O)C(N)S(C)(=O)=O; CC(C)COC(=O)[C-](N)S(C)(=O)=O; 348.0
- methoxycarbonyl: COC(=O)C(N)C(=O)OCC(C)C; COC(=O)[C-](N)C(=O)OCC(C)C; 349.0
- ethynyl: C#CC(N)C(=O)OCC(C)C; C#C[C-](N)C(=O)OCC(C)C; 352.3
- vinyl: C=CC(N)C(=O)OCC(C)C; C=C[C-](N)C(=O)OCC(C)C; 353.7
- phenyl: CC(C)COC(=O)C(N)c1ccccc1; CC(C)COC(=O)[C-](N)c1ccccc1; 354.5
- acetamido: CC(=O)NC(N)C(=O)OCC(C)C; CC(=O)N[C-](N)C(=O)OCC(C)C; 360.7
- methylthio: CSC(N)C(=O)OCC(C)C; CS[C-](N)C(=O)OCC(C)C; 362.2
- mercapto: CC(C)COC(=O)C(N)S; CC(C)COC(=O)[C-](N)S; 363.7
- hydroxymethyl: CC(C)COC(=O)C(N)CO; CC(C)COC(=O)[C-](N)CO; 364.9
- benzyl: CC(C)COC(=O)C(N)Cc1ccccc1; CC(C)COC(=O)[C-](N)Cc1ccccc1; 367.1
- chloro: CC(C)COC(=O)C(N)Cl; CC(C)COC(=O)[C-](N)Cl; 367.2
- cyclopropyl: CC(C)COC(=O)C(N)C1CC1; CC(C)COC(=O)[C-](N)C1CC1; 368.2
- isopropyl: CC(C)COC(=O)C(N)C(C)C; CC(C)COC(=O)[C-](N)C(C)C; 370.0
- H: CC(C)COC(=O)CN; CC(C)COC(=O)[CH-]N; 370.4
- dimethylamino: CC(C)COC(=O)C(N)N(C)C; CC(C)COC(=O)[C-](N)N(C)C; 371.1
- amino: CC(C)COC(=O)C(N)N; CC(C)COC(=O)[C-](N)N; 371.6
- methoxy: COC(N)C(=O)OCC(C)C; CO[C-](N)C(=O)OCC(C)C; 373.4
- fluoro: CC(C)COC(=O)C(N)F; CC(C)COC(=O)[C-](N)F; 375.1